**Conformers, calculated (gas phase, atoms numbered as in the SMILES, hydrogens last, machine-learned potential, ±0.004 eV)**

**O=C(N[C@@H]1NC[C@@H]2CCNC[C@H]2N1)[C@]12CCCCC[C@@H]1OCC2**

conformer	shape	energy above the lowest (eV)
1	O1-C2-N3-C4 7°; C2-N3-C4-N5 -129°; O1-C2-C14-C15 -19°; N3 on C4 axial; C8 on C7 equatorial; C11 on C12 equatorial; C6 on C7 equatorial; N13 on C12 equatorial; hydrogen bond N3-H···O21 1.97 Å	0.000
2	O1-C2-N3-C4 9°; C2-N3-C4-N5 57°; O1-C2-C14-C15 -20°; hydrogen bond N3-H···O21 1.99 Å	0.131
3	O1-C2-N3-C4 2°; C2-N3-C4-N5 -72°; O1-C2-C14-C15 -7°; hydrogen bond N3-H···O21 2.13 Å	0.172
4	O1-C2-N3-C4 -7°; C2-N3-C4-N5 62°; O1-C2-C14-C15 -17°; hydrogen bond N3-H···O21 2.04 Å; hydrogen bond N5-H···O1 2.16 Å	0.188
5	O1-C2-N3-C4 13°; C2-N3-C4-N5 -172°; O1-C2-C14-C15 0°; hydrogen bond N3-H···O21 2.06 Å	0.195

**O=C(N[C@@H]1NC[C@@H]2CCSCCC[C@@H]21)Oc1nnc[nH]1**

conformer	shape	energy above the lowest (eV)
1	O1-C2-N3-C4 -7°; C2-N3-C4-N5 -144°; O1-C2-O15-C16 0°; C2-O15-C16-N17 179°; hydrogen bond N20-H···O1 2.01 Å	0.000
2	O1-C2-N3-C4 -173°; C2-N3-C4-N5 178°; O1-C2-O15-C16 15°; C2-O15-C16-N17 159°; hydrogen bond N20-H···O1 2.06 Å	0.069
3	O1-C2-N3-C4 1°; C2-N3-C4-N5 -166°; O1-C2-O15-C16 0°; C2-O15-C16-N17 -177°; hydrogen bond N20-H···O1 2.02 Å	0.077
4	O1-C2-N3-C4 4°; C2-N3-C4-N5 -65°; O1-C2-O15-C16 2°; C2-O15-C16-N17 177°; hydrogen bond N20-H···O1 2.02 Å	0.154
5	O1-C2-N3-C4 -10°; C2-N3-C4-N5 172°; O1-C2-O15-C16 -1°; C2-O15-C16-N17 -175°; hydrogen bond N20-H···O1 2.02 Å	0.179